**Conformers, computed (isolated molecules, atoms numbered as in the SMILES, hydrogens last, machine-learned potential, ±0.004 eV)**

**Cc1ccc(CC(=S)c2ccc(C)cc2)cc1**

{"conformer": "1", "shape": "C4-C5-C6-C7 136°; C5-C6-C7-S8 106°; C6-C7-C9-C10 2°", "delta_e_ev": 0.000}
{"conformer": "2", "shape": "C4-C5-C6-C7 -45°; C5-C6-C7-S8 112°; C6-C7-C9-C10 -6°", "delta_e_ev": 0.001}
{"conformer": "3", "shape": "C4-C5-C6-C7 -45°; C5-C6-C7-S8 105°; C6-C7-C9-C10 3°", "delta_e_ev": 0.001}
{"conformer": "4", "shape": "C4-C5-C6-C7 -43°; C5-C6-C7-S8 108°; C6-C7-C9-C10 179°", "delta_e_ev": 0.001}
{"conformer": "5", "shape": "C4-C5-C6-C7 132°; C5-C6-C7-S8 111°; C6-C7-C9-C10 -10°", "delta_e_ev": 0.002}

**Cc1ccc(CC(=S)c2ccc(N)cc2)cc1**

{"conformer": "1", "shape": "C4-C5-C6-C7 -42°; C5-C6-C7-S8 107°; C6-C7-C9-C10 1°; C11-C12-N13-H27 23°", "delta_e_ev": 0.000}
{"conformer": "2", "shape": "C4-C5-C6-C7 47°; C5-C6-C7-S8 -107°; C6-C7-C9-C10 -178°; C11-C12-N13-H27 24°", "delta_e_ev": 0.001}
{"conformer": "3", "shape": "C4-C5-C6-C7 -45°; C5-C6-C7-S8 106°; C6-C7-C9-C10 -180°; C11-C12-N13-H27 159°", "delta_e_ev": 0.002}
{"conformer": "4", "shape": "C4-C5-C6-C7 -143°; C5-C6-C7-S8 -109°; C6-C7-C9-C10 -1°; C11-C12-N13-H27 159°", "delta_e_ev": 0.003}
{"conformer": "5", "shape": "C4-C5-C6-C7 130°; C5-C6-C7-S8 107°; C6-C7-C9-C10 177°; C11-C12-N13-H27 23°", "delta_e_ev": 0.003}

**Cc1ccc(CC(=S)c2ccncc2)cc1**

{"conformer": "1", "shape": "C4-C5-C6-C7 -63°; C5-C6-C7-S8 112°; C6-C7-C9-C10 150°", "delta_e_ev": 0.000}
{"conformer": "2", "shape": "C4-C5-C6-C7 -109°; C5-C6-C7-S8 -109°; C6-C7-C9-C10 35°", "delta_e_ev": 0.002}
{"conformer": "3", "shape": "C4-C5-C6-C7 -102°; C5-C6-C7-S8 -106°; C6-C7-C9-C10 -143°", "delta_e_ev": 0.004}
{"conformer": "4", "shape": "C4-C5-C6-C7 80°; C5-C6-C7-S8 -105°; C6-C7-C9-C10 39°", "delta_e_ev": 0.005}
{"conformer": "5", "shape": "C4-C5-C6-C7 -93°; C5-C6-C7-S8 -102°; C6-C7-C9-C10 -144°", "delta_e_ev": 0.008}